## Computed bond dissociation enthalpies of CCc1cccc(C(F)(F)F)c1 (gas phase, 298.15 K, ±0.02 eV)

bond	radicals formed	bond dissociation enthalpy (eV)
C-C	[CH3] (methyl radical) + [CH2]c1cccc(C(F)(F)F)c1	3.377
C-H	C[CH]c1cccc(C(F)(F)F)c1 + [H] (hydrogen atom)	3.795
C-H	[CH2]Cc1cccc(C(F)(F)F)c1 + [H] (hydrogen atom)	4.418
C-C	[CH2]C (ethyl radical) + FC(F)(F)c1c[c]ccc1	4.470
C-C	CCc1c[c]ccc1 + F[C](F)F	4.799
C-H	CCc1[c]ccc(C(F)(F)F)c1 + [H] (hydrogen atom)	4.895
C-H	CCc1c[c]cc(C(F)(F)F)c1 + [H] (hydrogen atom)	4.905
C-H	CCc1[c]c(C(F)(F)F)ccc1 + [H] (hydrogen atom)	4.938
C-H	CCc1cc[c]c(C(F)(F)F)c1 + [H] (hydrogen atom)	4.961
C-F	CCc1cccc([C](F)F)c1 + [F] (fluorine atom)	5.182